Relaxed molecules, computed positions (Å). Atoms in no particular order

atom x y z
P1 -0.486 -0.879 -1.276
C2 0.264 0.066 0.081
H3 -0.434 1.088 -2.702
H4 1.804 1.956 2.852
O5 1.333 1.497 2.152
H6 2.125 -0.919 -0.005
C7 1.516 -0.165 0.478
H8 -0.320 0.826 0.592
C9 -1.999 -1.455 -0.404
H10 -2.517 -0.635 0.097
Cl11 2.709 -0.658 2.840
H12 -1.882 0.121 -2.988
H13 -2.674 -1.913 -1.126
C14 -1.224 0.519 -2.216
H15 -1.727 -2.208 0.334
H16 -1.799 1.185 -1.571
H17 3.125 1.007 1.270
C18 2.183 0.566 1.593

Bonds of each atom but hydrogen, with their lengths:
P1: C2 1.816, C9 1.839, C14 1.839
C2: P1 1.816, C7 1.334, H8 1.086
O5: H4 0.960, C18 1.379
C7: C2 1.334, H6 1.083, C18 1.491
C9: P1 1.839, H10 1.092, H13 1.089, H15 1.089
Cl11: C18 1.825
C14: P1 1.839, H3 1.088, H12 1.090, H16 1.091
C18: O5 1.379, C7 1.491, Cl11 1.825, H17 1.089

Double bond: C2=C7

SMILES: CP(C)/C=C/[C@@H](O)Cl

Atoms in the order of the SMILES: C9, P1, C14, C2, C7, C18, O5, Cl11

atom x y z
H1 -0.488 -1.220 1.702
C2 0.085 -2.104 -0.902
O3 2.791 0.723 1.379
H4 -0.181 3.168 -0.022
H5 -0.428 -3.068 -0.916
H6 2.639 -0.656 -0.140
C7 -1.325 -1.278 1.008
C8 -0.886 -1.014 -0.438
C9 -2.138 2.154 -0.241
H10 -1.090 3.637 -1.525
C11 -0.258 0.383 -0.526
H12 3.410 -0.737 2.713
H13 4.479 -0.476 1.318
C14 3.818 0.020 2.036
H15 1.308 1.720 -0.228
H16 -2.896 -0.409 -1.047
C17 -2.130 -1.129 -1.328
C18 -1.112 1.463 -1.107
H19 1.554 -0.914 1.232
H20 0.441 -1.895 -1.912
H21 0.950 -2.207 -0.253
H22 -2.548 -2.130 -1.225
H23 4.390 0.741 2.611
H24 -2.069 -0.545 1.320
C25 0.969 0.700 -0.090
H26 -1.882 -0.977 -2.379
H27 -3.106 2.375 -0.667
H28 -1.770 -2.271 1.091
C29 -0.938 2.907 -0.746
H30 -2.143 1.900 0.809
H31 -1.443 1.287 -2.122
C32 1.998 -0.144 0.592

Bonds of each atom but hydrogen, with their lengths:
C2: H5 1.092, C8 1.532, H20 1.091, H21 1.086
O3: C14 1.407, C32 1.414
C7: H1 1.089, C8 1.534, H24 1.090, H28 1.091
C8: C2 1.532, C7 1.534, C11 1.534, C17 1.534
C9: C18 1.510, H27 1.080, C29 1.504, H30 1.080
C11: C8 1.534, C18 1.494, C25 1.340
C14: O3 1.407, H12 1.094, H13 1.095, H23 1.085
C17: C8 1.534, H16 1.088, H22 1.090, H26 1.091
C18: C9 1.510, C11 1.494, C29 1.499, H31 1.082
C25: C11 1.340, H15 1.084, C32 1.495
C29: H4 1.080, C9 1.504, H10 1.078, C18 1.499
C32: O3 1.414, H6 1.099, H19 1.095, C25 1.495

Double bond: C11=C25

SMILES: COC/C=C(/C1CC1)C(C)(C)C

Atoms in the order of the SMILES: C14, O3, C32, C25, C11, C18, C29, C9, C8, C17, C2, C7

atom x y z
H1 1.459 2.338 -1.539
H2 -2.218 -0.885 1.722
C3 -1.040 0.843 1.728
H4 -2.163 0.016 0.187
H5 2.429 1.038 -0.795
C6 0.372 -1.027 -0.441
C7 1.446 1.497 -0.849
C8 -1.583 -0.327 1.038
S9 0.312 0.334 -1.535
O10 0.850 -0.130 -2.778
C11 -0.468 -1.235 0.582
H12 0.324 -2.892 1.087
H13 1.092 1.810 0.130
H14 1.151 -1.740 -0.678
N15 -0.571 1.760 2.251
O16 -0.996 0.922 -1.487
O17 -0.399 -2.326 1.375

Bonds of each atom but hydrogen, with their lengths:
C3: C8 1.463, N15 1.155
C6: S9 1.747, C11 1.340, H14 1.082
C7: H1 1.088, H5 1.086, S9 1.763, H13 1.087
C8: H2 1.087, C3 1.463, H4 1.085, C11 1.509
S9: C6 1.747, C7 1.763, O10 1.432, O16 1.435
O10: S9 1.432
C11: C6 1.340, C8 1.509, O17 1.351
N15: C3 1.155
O16: S9 1.435
O17: C11 1.351, H12 0.962

Double bonds: C6=C11, S9=O10, S9=O16
Triple bond: C3#N15

SMILES: CS(=O)(=O)/C=C(/O)CC#N

Atoms in the order of the SMILES: C7, S9, O10, O16, C6, C11, O17, C8, C3, N15

atom x y z
S1 -1.136 2.121 1.316
H2 1.007 3.750 -0.164
C3 -0.397 -2.011 -1.689
H4 2.002 0.957 -0.946
H5 3.020 2.488 -0.731
C6 0.947 2.697 -0.413
H7 -2.546 -0.966 0.679
H8 -1.439 -0.673 2.773
H9 -0.387 1.048 -0.720
C10 2.050 2.012 -0.712
H11 -2.515 -1.735 -1.693
C12 -1.612 -1.248 0.213
F13 -0.379 -2.418 -2.968
H14 1.697 -1.451 0.885
C15 -0.403 2.074 -0.361
S16 0.174 1.083 2.462
H17 -1.129 2.641 -0.950
C18 0.797 -1.949 -0.992
C19 -0.441 -0.635 2.342
C20 -0.430 -1.165 0.945
C21 -1.606 -1.669 -1.113
H22 0.238 -1.193 2.989
H23 1.718 -2.233 -1.481
C24 0.771 -1.523 0.329

Bonds of each atom but hydrogen, with their lengths:
S1: C15 1.831, S16 2.027
C3: F13 1.342, C18 1.384, C21 1.382
C6: H2 1.084, C10 1.332, C15 1.488
C10: H4 1.082, H5 1.081, C6 1.332
C12: H7 1.081, C20 1.393, C21 1.391
F13: C3 1.342
C15: S1 1.831, C6 1.488, H9 1.087, H17 1.093
S16: S1 2.027, C19 1.829
C18: C3 1.384, H23 1.081, C24 1.388
C19: H8 1.088, S16 1.829, C20 1.494, H22 1.091
C20: C12 1.393, C19 1.494, C24 1.396
C21: C3 1.382, H11 1.080, C12 1.391
C24: H14 1.082, C18 1.388, C20 1.396

Double bond: C6=C10
Aromatic bonds: C3:C18, C3:C21, C12:C20, C12:C21, C18:C24, C20:C24

SMILES: C=CCSSCc1ccc(F)cc1

Atoms in the order of the SMILES: C10, C6, C15, S1, S16, C19, C20, C24, C18, C3, F13, C21, C12

atom x y z
H1 3.324 0.214 0.860
F2 -0.281 2.223 -5.116
C3 -0.111 -1.368 1.834
O4 -0.240 -0.407 2.850
C5 -0.787 0.801 -1.287
H6 -1.876 -0.325 0.160
H7 0.262 -1.707 4.383
C8 -0.530 -1.010 4.090
H9 0.689 -2.080 2.063
C10 -0.445 1.754 -3.868
C11 0.026 1.909 -1.535
H12 -1.478 -1.554 4.053
O13 0.386 -1.715 -0.394
C14 2.501 -0.456 1.093
C15 0.201 2.396 -2.824
O16 1.328 0.163 0.592
C17 -0.955 0.255 0.104
C18 0.196 -0.662 0.521
H19 -1.742 0.184 -4.509
H20 -1.015 1.058 0.837
H21 0.822 3.255 -3.028
H22 2.676 -1.419 0.613
H23 2.442 -0.584 2.174
H24 -2.054 -0.673 -2.190
H25 0.440 -1.321 -1.270
H26 0.530 2.389 -0.708
C27 -1.417 0.183 -2.367
C28 -1.253 0.653 -3.668
H29 -1.037 -1.939 1.708
H30 -0.600 -0.216 4.827

Bonds of each atom but hydrogen, with their lengths:
F2: C10 1.343
C3: O4 1.404, H9 1.095, C18 1.522, H29 1.095
O4: C3 1.404, C8 1.409
C5: C11 1.396, C17 1.504, C27 1.395
C8: O4 1.409, H7 1.095, H12 1.094, H30 1.086
C10: F2 1.343, C15 1.385, C28 1.380
C11: C5 1.396, C15 1.389, H26 1.081
O13: C18 1.408, H25 0.962
C14: H1 1.087, O16 1.418, H22 1.090, H23 1.090
C15: C10 1.385, C11 1.389, H21 1.079
O16: C14 1.418, C18 1.403
C17: C5 1.504, H6 1.090, C18 1.530, H20 1.089
C18: C3 1.522, O13 1.408, O16 1.403, C17 1.530
C27: C5 1.395, H24 1.082, C28 1.393
C28: C10 1.380, H19 1.080, C27 1.393

Aromatic bonds: C5:C11, C5:C27, C10:C15, C10:C28, C11:C15, C27:C28

SMILES: COC[C@@](O)(Cc1ccc(F)cc1)OC

Atoms in the order of the SMILES: C8, O4, C3, C18, O13, C17, C5, C27, C28, C10, F2, C15, C11, O16, C14

atom x y z
F1 -2.203 2.120 -0.420
C2 -1.417 -0.039 -0.913
F3 -3.646 0.522 -0.520
O4 0.698 -0.712 -0.194
P5 1.885 -0.526 0.849
H6 -0.078 1.179 0.213
C7 -2.496 0.973 -1.039
O8 1.355 -1.339 2.085
H9 3.561 -1.036 -0.360
O10 2.278 0.850 1.098
H11 1.714 -1.006 2.912
C12 -0.294 0.233 -0.261
H13 -1.591 -0.995 -1.382
O14 2.977 -1.487 0.256
F15 -2.744 1.264 -2.323

Bonds of each atom but hydrogen, with their lengths:
F1: C7 1.336
C2: C7 1.485, C12 1.327, H13 1.079
F3: C7 1.340
O4: P5 1.591, C12 1.372
P5: O4 1.591, O8 1.571, O10 1.453, O14 1.571
C7: F1 1.336, C2 1.485, F3 1.340, F15 1.340
O8: P5 1.571, H11 0.961
O10: P5 1.453
C12: C2 1.327, O4 1.372, H6 1.080
O14: P5 1.571, H9 0.961
F15: C7 1.340

Double bonds: C2=C12, P5=O10

SMILES: O=P(O)(O)O/C=C/C(F)(F)F

Atoms in the order of the SMILES: O10, P5, O14, O8, O4, C12, C2, C7, F1, F15, F3

atom x y z
N1 0.775 1.697 3.351
H2 2.019 2.116 -1.065
C3 -0.879 -0.840 -2.400
C4 -0.483 -1.391 1.766
C5 1.330 0.246 -2.757
H6 -2.905 -1.326 -0.638
O7 2.041 0.954 -3.419
O8 -1.701 0.035 -2.293
C9 0.308 -0.718 -3.332
H10 0.796 -1.682 -3.482
C11 -2.060 -1.805 -0.151
C12 0.020 0.837 2.548
H13 -0.313 -2.459 1.827
H14 0.903 -0.955 3.341
C15 -1.571 0.489 0.762
H16 -2.250 0.898 0.027
H17 0.346 2.594 3.507
C18 -1.380 -0.891 0.822
H19 -2.396 -2.728 0.320
H20 2.090 0.946 0.285
C21 -0.881 1.343 1.612
H22 -1.036 2.413 1.543
C23 2.247 1.093 -0.778
S24 -0.908 -2.335 -1.457
H25 1.084 1.288 4.217
C26 0.208 -0.546 2.620
O27 1.341 0.190 -1.423
H28 3.272 0.860 -1.059
H29 -0.018 -0.324 -4.291

Bonds of each atom but hydrogen, with their lengths:
N1: C12 1.398, H17 1.006, H25 1.006
C3: O8 1.205, C9 1.514, S24 1.768
C4: H13 1.083, C18 1.395, C26 1.386
C5: O7 1.202, C9 1.518, O27 1.335
O7: C5 1.202
O8: C3 1.205
C9: C3 1.514, C5 1.518, H10 1.091, H29 1.087
C11: H6 1.087, C18 1.498, H19 1.089, S24 1.820
C12: N1 1.398, C21 1.394, C26 1.398
C15: H16 1.081, C18 1.394, C21 1.388
C18: C4 1.395, C11 1.498, C15 1.394
C21: C12 1.394, C15 1.388, H22 1.083
C23: H2 1.087, H20 1.085, O27 1.433, H28 1.088
S24: C3 1.768, C11 1.820
C26: C4 1.386, C12 1.398, H14 1.082
O27: C5 1.335, C23 1.433

Double bonds: C3=O8, C5=O7
Aromatic bonds: C4:C18, C4:C26, C12:C21, C12:C26, C15:C18, C15:C21

SMILES: COC(=O)CC(=O)SCc1ccc(N)cc1

Atoms in the order of the SMILES: C23, O27, C5, O7, C9, C3, O8, S24, C11, C18, C15, C21, C12, N1, C26, C4

atom x y z
C1 -0.324 3.332 -0.471
C2 0.456 2.359 -1.088
C3 -1.066 -0.779 1.464
H4 0.305 0.157 -3.562
N5 0.281 -0.964 -1.823
H6 1.525 2.338 -0.935
H7 1.679 0.498 -2.497
H8 -2.255 -0.211 3.294
H9 3.205 -1.631 0.704
H10 0.140 4.080 0.159
H11 -2.077 0.764 -2.635
H12 -0.091 -3.040 -0.537
C13 -1.164 -2.086 3.267
H14 -3.310 2.571 -1.470
C15 -2.233 2.494 -1.373
C16 -1.544 1.485 -2.030
H17 1.348 -2.932 0.478
H18 -1.204 0.030 0.766
H19 1.963 -0.860 1.731
O20 1.878 -0.375 -0.294
N21 -1.650 3.412 -0.596
C22 -1.614 -0.906 2.783
C23 2.618 -0.729 0.872
C24 0.904 -1.206 -0.745
C25 0.489 -2.375 0.102
C26 0.612 0.277 -2.523
O27 -0.369 -2.708 2.349
C28 -0.160 1.405 -1.889
H29 3.289 0.105 1.053
C30 -0.326 -1.897 1.255
H31 -1.304 -2.610 4.194

Bonds of each atom but hydrogen, with their lengths:
C1: C2 1.391, H10 1.082, N21 1.334
C2: C1 1.391, H6 1.080, C28 1.390
C3: H18 1.077, C22 1.434, C30 1.357
N5: C24 1.268, C26 1.463
C13: C22 1.352, O27 1.364, H31 1.074
C15: H14 1.084, C16 1.387, N21 1.337
C16: H11 1.082, C15 1.387, C28 1.393
O20: C23 1.426, C24 1.357
N21: C1 1.334, C15 1.337
C22: C3 1.434, H8 1.075, C13 1.352
C23: H9 1.089, H19 1.088, O20 1.426, H29 1.086
C24: N5 1.268, O20 1.357, C25 1.502
C25: H12 1.089, H17 1.091, C24 1.502, C30 1.491
C26: H4 1.090, N5 1.463, H7 1.090, C28 1.507
O27: C13 1.364, C30 1.362
C28: C2 1.390, C16 1.393, C26 1.507
C30: C3 1.357, C25 1.491, O27 1.362

Double bond: N5=C24
Aromatic bonds: C1:C2, C1:N21, C2:C28, C3:C22, C3:C30, C13:C22, C13:O27, C15:C16, C15:N21, C16:C28, O27:C30

SMILES: CO/C(Cc1ccco1)=N\Cc1ccncc1

Atoms in the order of the SMILES: C23, O20, C24, C25, C30, C3, C22, C13, O27, N5, C26, C28, C2, C1, N21, C15, C16